Distorted molecules: calculated positions (Å) and forces (eV/Å, ±0.009); atoms in the order of the SMILES, hydrogens last

CCC=C=CC(F)(F)F:

Energy above the relaxed shape: 2.66 eV

atom x y z Fx Fy Fz
C1 -0.03 -1.26 -1.50 2.23 -2.73 -3.86
C2 1.39 -0.77 -1.21 -0.34 -1.20 -3.01
C3 1.42 0.30 -0.33 -6.69 5.49 5.00
C4 0.19 0.86 0.24 10.97 -5.41 -5.07
C5 -0.83 1.30 0.74 -2.95 -2.22 7.43
C6 -1.39 0.84 2.13 -1.41 0.60 -2.87
F7 -0.62 -0.16 2.51 -0.86 -0.14 1.19
F8 -2.72 0.49 1.93 1.33 -1.03 -0.06
F9 -1.57 1.77 3.07 1.57 0.00 0.10
H10 -0.54 -1.65 -0.67 -0.58 -0.20 1.13
H11 -0.57 -0.51 -2.05 -0.37 0.22 0.06
H12 0.12 -2.22 -2.30 -0.62 2.43 2.06
H13 1.98 -0.50 -2.12 -0.76 -0.11 0.04
H14 2.02 -1.50 -0.80 0.87 -1.98 0.81
H15 2.23 0.82 0.07 1.51 0.29 0.05
H16 -1.23 2.05 0.34 -3.88 6.00 -3.00

O=C(O)C=C=CCB(O)O:

Energy above the relaxed shape: 4.97 eV

atom x y z Fx Fy Fz
O1 -2.39 2.75 1.27 -7.06 5.63 3.59
C2 -1.45 2.18 1.00 1.41 -2.18 -6.85
O3 -0.87 1.36 1.75 7.95 -3.02 -5.54
C4 -1.23 1.97 -0.45 -0.10 1.63 -3.95
C5 -0.17 1.33 -0.87 0.97 -2.25 -0.49
C6 0.74 0.43 -1.21 3.37 0.42 1.06
C7 0.68 -1.15 -1.19 3.07 2.62 -2.92
B8 0.88 -1.82 0.25 1.23 -3.52 -6.80
O9 1.37 -3.18 -0.03 -1.72 6.61 -8.24
O10 0.45 -1.37 1.35 -1.29 2.92 3.24
H11 -1.25 1.34 2.49 -4.45 -0.19 9.21
H12 -1.92 2.46 -1.43 1.69 -1.08 3.69
H13 1.89 0.79 -1.26 -2.81 -0.34 -0.15
H14 -0.25 -1.28 -1.66 -1.57 -1.18 -0.29
H15 1.54 -1.46 -2.20 -2.47 0.59 3.51
H16 1.43 -3.43 0.75 1.23 -4.94 10.78
H17 0.13 -0.41 1.29 0.55 -1.72 0.17

FC(F)(F)OCC#CC1CCC1:

Energy above the relaxed shape: 1.24 eV

atom x y z Fx Fy Fz
F1 2.44 0.20 -4.31 -1.80 -1.95 1.10
C2 1.41 -0.67 -3.95 1.06 0.55 -1.86
F3 1.89 -1.97 -3.99 -0.82 2.28 -0.13
F4 0.47 -0.51 -4.93 1.01 -0.79 0.83
O5 0.92 -0.32 -2.77 4.60 2.17 -1.53
C6 -0.02 -1.08 -2.25 -5.05 -3.07 0.98
C7 -0.37 -0.58 -0.91 -0.83 0.60 2.67
C8 -0.68 -0.24 0.24 0.89 -0.70 -4.06
C9 -0.98 0.33 1.53 -2.86 -0.91 -0.54
C10 -0.40 1.66 1.93 1.44 -2.11 0.52
C11 -0.24 1.01 3.32 2.15 2.32 0.14
C12 -0.30 -0.34 2.71 0.41 0.53 -0.39
H13 0.19 -2.20 -2.15 0.14 1.49 -0.36
H14 -0.93 -0.96 -2.95 0.87 -0.56 1.30
H15 -2.13 0.34 1.67 1.74 -0.05 -0.13
H16 -0.96 2.50 1.77 -1.67 2.21 -0.16
H17 0.56 1.80 1.46 0.49 -0.01 -0.11
H18 -1.06 1.22 3.92 -1.71 0.31 1.12
H19 0.64 1.42 3.85 -0.15 -0.77 0.06
H20 0.65 -0.69 2.41 1.23 -0.27 -0.39
H21 -0.77 -1.12 3.21 -1.13 -1.28 0.94

COC(=O)[C@@H]1C(=O)N[C@H]1OC:

Energy above the relaxed shape: 1.06 eV

atom x y z Fx Fy Fz
C1 -1.48 -3.02 1.32 -6.41 -0.39 5.20
O2 -1.54 -1.63 1.25 1.28 0.30 -1.04
C3 -0.55 -1.26 0.44 0.30 1.30 -0.36
O4 0.24 -2.02 -0.06 -0.05 0.08 0.03
C5 -0.57 0.22 0.19 0.09 0.00 -0.03
C6 -1.19 0.57 -1.19 0.04 0.02 0.00
O7 -2.24 0.37 -1.73 -0.03 -0.01 -0.01
N8 -0.03 1.17 -1.59 0.01 0.01 -0.04
C9 0.72 0.83 -0.38 -0.02 0.03 0.01
O10 1.15 1.91 0.38 -0.01 -0.02 -0.01
C11 2.26 2.55 -0.21 0.01 0.03 0.01
H12 -0.73 -3.43 1.89 2.17 -0.57 0.50
H13 -1.84 -3.54 0.51 0.02 -0.77 -2.15
H14 -2.48 -3.17 2.14 2.60 0.03 -2.12
H15 -1.00 0.77 1.02 0.00 -0.01 0.00
H16 0.27 1.42 -2.52 -0.01 0.00 0.02
H17 1.52 0.11 -0.56 -0.01 0.00 -0.01
H18 3.09 1.85 -0.34 0.01 -0.01 -0.01
H19 2.56 3.34 0.47 0.00 -0.01 -0.01
H20 2.00 2.99 -1.17 0.00 0.00 0.00

OC[C@@H](Br)C(F)F:

Energy above the relaxed shape: 0.37 eV

atom x y z Fx Fy Fz
O1 0.31 0.40 1.80 0.07 0.09 0.04
C2 -0.75 0.07 0.94 1.34 5.89 -1.19
C3 -0.37 0.19 -0.53 0.00 0.14 -0.04
Br4 0.08 2.04 -0.92 0.00 -0.03 -0.01
C5 0.81 -0.68 -0.89 0.03 0.04 -0.01
F6 1.06 -0.61 -2.22 0.00 0.00 0.00
F7 0.49 -1.97 -0.61 -0.03 -0.02 0.03
H8 0.50 1.33 1.69 0.01 0.00 0.01
H9 -1.64 0.68 1.13 0.02 0.09 -0.02
H10 -0.97 -0.85 1.11 -1.45 -6.19 1.21
H11 -1.21 -0.07 -1.17 0.01 0.00 0.00
H12 1.72 -0.42 -0.35 -0.01 0.00 0.00

O=C(Cc1ccco1)OP(=O)(O)O:

Energy above the relaxed shape: 4.47 eV

atom x y z Fx Fy Fz
O1 0.61 0.70 -1.11 -1.32 -0.59 5.91
C2 0.33 0.69 0.23 0.83 0.70 -7.49
C3 -0.24 -0.53 0.97 7.85 4.23 0.73
C4 -0.65 -1.54 0.21 2.25 -10.34 -4.32
C5 -0.12 -2.82 -0.20 6.99 0.50 6.01
C6 -0.89 -3.62 -0.94 -4.74 1.46 -3.81
C7 -1.95 -2.65 -1.19 1.03 -2.61 0.36
O8 -1.74 -1.61 -0.43 -5.31 4.51 -1.30
O9 0.54 1.80 0.85 -0.46 -0.03 0.74
P10 1.36 3.15 0.14 -4.00 -0.70 4.86
O11 2.70 2.82 0.44 3.26 0.30 -1.16
O12 0.70 4.11 1.26 1.16 1.10 -0.89
O13 0.54 3.37 -1.15 0.98 0.87 0.20
H14 -0.91 -0.25 1.60 -4.23 2.28 3.96
H15 0.70 -0.72 1.63 -1.51 -0.58 -0.98
H16 0.81 -3.27 0.33 -1.35 1.10 -1.16
H17 -0.80 -4.55 -1.53 0.30 0.81 1.06
H18 -2.87 -2.50 -1.71 -0.41 -0.75 -0.55
H19 1.34 4.63 1.81 -0.80 -1.08 -1.13
H20 0.68 2.49 -1.54 -0.52 -1.19 -1.03